# Conformers, calculated (gas phase, atoms numbered as in the SMILES, hydrogens last, from a machine-learned potential, ±0.1 kcal/mol)

## C[C@@H]1CC[C@@H]2CCCCC[C@]2(S(=O)(=O)[C@@H]2CCC[C@H](Cl)N2)C1

| conformer | shape | relative energy (kcal/mol) |
| --- | --- | --- |
| 1 | C10-C11-S12-O13 -66°; C11-S12-C15-C16 -168°; C1 on C2 equatorial; C6 on C5 axial; C10 on C11 equatorial; S12 on C11 axial; S12 on C15 equatorial; Cl20 on C19 equatorial | 0.00 |
| 2 | C10-C11-S12-O13 76°; C11-S12-C15-C16 -158° | 4.57 |
| 3 | C10-C11-S12-O13 83°; C11-S12-C15-C16 -160° | 6.26 |
| 4 | C10-C11-S12-O13 -163°; C11-S12-C15-C16 -160° | 6.40 |
| 5 | C10-C11-S12-O13 -159°; C11-S12-C15-C16 87°; C1 on C2 equatorial; C6 on C5 axial; C10 on C11 equatorial; S12 on C11 axial; S12 on C15 equatorial; Cl20 on C19 equatorial | 6.97 |

## C[C@@H]1CC[C@H]2CCCCC[C@@]2(S(=O)(=O)[C@H]2CCC[C@@H](Cl)N2)C1

| conformer | shape | relative energy (kcal/mol) |
| --- | --- | --- |
| 1 | C10-C11-S12-O13 69°; C11-S12-C15-C16 166° | 0.00 |
| 2 | C10-C11-S12-O13 -71°; C11-S12-C15-C16 -79° | 1.16 |
| 3 | C10-C11-S12-O13 -71°; C11-S12-C15-C16 74° | 2.69 |
| 4 | C10-C11-S12-O13 62°; C11-S12-C15-C16 -62° | 3.00 |
| 5 | C10-C11-S12-O13 -175°; C11-S12-C15-C16 -55° | 3.02 |